Computed electron affinities of radicals (gas phase, 298.15 K, machine-learned potential, ±0.5 kcal/mol)

radical	anion	electron affinity (kcal/mol)
[CH2]C(=O)Oc1cc(C(C)C)ccn1	[CH2-]C(=O)Oc1cc(C(C)C)ccn1	52.6
[C]#CCC=NCCC	[C-]#CCC=NCCC	70.8